Bond strengths (calculated, gas phase, 298.15 K, ±2 kJ/mol)

C=CCC(C[SiH3])C(=O)O:

{"bond": "C-C", "radicals_formed": "vinyl radical ([CH]=C) + [CH2]C(C[SiH3])C(=O)O", "bond_dissociation_enthalpy_kj_per_mol": 425}
{"bond": "C-C", "radicals_formed": "allyl radical ([CH2]C=C) + O=C(O)[CH]C[SiH3]", "bond_dissociation_enthalpy_kj_per_mol": 270}
{"bond": "C-C", "radicals_formed": "C=CC[CH]C(=O)O + [CH2][SiH3]", "bond_dissociation_enthalpy_kj_per_mol": 334}
{"bond": "C-Si", "radicals_formed": "[CH2]C(CC=C)C(=O)O + [SiH3]", "bond_dissociation_enthalpy_kj_per_mol": 360}
{"bond": "C-C", "radicals_formed": "C=CC[CH]C[SiH3] + O=[C]O", "bond_dissociation_enthalpy_kj_per_mol": 372}
{"bond": "C-O", "radicals_formed": "C=CCC([C]=O)C[SiH3] + hydroxyl radical ([OH])", "bond_dissociation_enthalpy_kj_per_mol": 455}
{"bond": "C-H", "radicals_formed": "[CH]=CCC(C[SiH3])C(=O)O + hydrogen atom ([H])", "bond_dissociation_enthalpy_kj_per_mol": 466}
{"bond": "C-H", "radicals_formed": "C=[C]CC(C[SiH3])C(=O)O + hydrogen atom ([H])", "bond_dissociation_enthalpy_kj_per_mol": 452}
{"bond": "C-H", "radicals_formed": "C=C[CH]C(C[SiH3])C(=O)O + hydrogen atom ([H])", "bond_dissociation_enthalpy_kj_per_mol": 362}
{"bond": "C-H", "radicals_formed": "C=CC[C](C[SiH3])C(=O)O + hydrogen atom ([H])", "bond_dissociation_enthalpy_kj_per_mol": 366}
{"bond": "C-H", "radicals_formed": "C=CCC([CH][SiH3])C(=O)O + hydrogen atom ([H])", "bond_dissociation_enthalpy_kj_per_mol": 410}
{"bond": "Si-H", "radicals_formed": "C=CCC(C[SiH2])C(=O)O + hydrogen atom ([H])", "bond_dissociation_enthalpy_kj_per_mol": 387}
{"bond": "O-H", "radicals_formed": "C=CCC(C[SiH3])C([O])=O + hydrogen atom ([H])", "bond_dissociation_enthalpy_kj_per_mol": 459}

C=CCC(Oc1ccccc1)C(=O)O:

{"bond": "C-C", "radicals_formed": "vinyl radical ([CH]=C) + [CH2]C(Oc1ccccc1)C(=O)O", "bond_dissociation_enthalpy_kj_per_mol": 426}
{"bond": "C-C", "radicals_formed": "allyl radical ([CH2]C=C) + O=C(O)[CH]Oc1ccccc1", "bond_dissociation_enthalpy_kj_per_mol": 273}
{"bond": "C-O", "radicals_formed": "C=CC[CH]C(=O)O + phenoxy radical ([O]c1ccccc1)", "bond_dissociation_enthalpy_kj_per_mol": 247}
{"bond": "C-O", "radicals_formed": "C=CCC([O])C(=O)O + phenyl radical ([c]1ccccc1)", "bond_dissociation_enthalpy_kj_per_mol": 426}
{"bond": "C-C", "radicals_formed": "C=CC[CH]Oc1ccccc1 + O=[C]O", "bond_dissociation_enthalpy_kj_per_mol": 363}
{"bond": "C-O", "radicals_formed": "C=CCC([C]=O)Oc1ccccc1 + hydroxyl radical ([OH])", "bond_dissociation_enthalpy_kj_per_mol": 453}
{"bond": "C-H", "radicals_formed": "[CH]=CCC(Oc1ccccc1)C(=O)O + hydrogen atom ([H])", "bond_dissociation_enthalpy_kj_per_mol": 466}
{"bond": "C-H", "radicals_formed": "C=[C]CC(Oc1ccccc1)C(=O)O + hydrogen atom ([H])", "bond_dissociation_enthalpy_kj_per_mol": 456}
{"bond": "C-H", "radicals_formed": "C=C[CH]C(Oc1ccccc1)C(=O)O + hydrogen atom ([H])", "bond_dissociation_enthalpy_kj_per_mol": 365}
{"bond": "C-H", "radicals_formed": "C=CC[C](Oc1ccccc1)C(=O)O + hydrogen atom ([H])", "bond_dissociation_enthalpy_kj_per_mol": 372}
{"bond": "C-H", "radicals_formed": "C=CCC(Oc1[c]cccc1)C(=O)O + hydrogen atom ([H])", "bond_dissociation_enthalpy_kj_per_mol": 470}
{"bond": "C-H", "radicals_formed": "C=CCC(Oc1c[c]ccc1)C(=O)O + hydrogen atom ([H])", "bond_dissociation_enthalpy_kj_per_mol": 471}
{"bond": "C-H", "radicals_formed": "C=CCC(Oc1cc[c]cc1)C(=O)O + hydrogen atom ([H])", "bond_dissociation_enthalpy_kj_per_mol": 476}
{"bond": "O-H", "radicals_formed": "C=CCC(Oc1ccccc1)C([O])=O + hydrogen atom ([H])", "bond_dissociation_enthalpy_kj_per_mol": 461}